## Bonds broken and formed, computed (isolated molecules, 298.15 K, bond dissociation enthalpies in kJ/mol, from a machine-learned potential, ±2 kJ/mol)

CCC1CCCOCC1 + CCl → C + CCC1CCOC(Cl)CC1
Broken: H-C in CCC1CCCOCC1 391.2, C-Cl in CCl 349.7
Formed: H-C in C 438.0, C-Cl in CCC1CCOC(Cl)CC1 352.6
ΔH = 740.9 - 790.6 = -49.7 kJ/mol